# Geometry (calculated, gas phase, Å, at the energy minimum)

46
C13H23F3N2O3SSi
H -0.270 -2.437 -1.366
C 2.129 2.322 -0.831
C -2.060 1.313 -0.514
H -3.242 -2.505 -0.402
Si -1.179 -2.249 0.923
C -1.107 -0.343 0.834
H 3.888 2.107 0.393
H 3.574 -1.426 -1.299
H -3.100 1.169 -0.808
H 1.034 -2.379 -0.176
O 0.051 3.836 -1.875
F -3.941 1.204 2.727
H -0.055 -0.097 1.033
H 0.119 -3.874 -0.414
H 4.614 -0.010 -1.140
N -1.492 2.236 -1.420
H 2.371 2.110 1.305
F -3.244 -0.824 2.926
C 2.851 1.767 0.390
C -3.310 0.220 2.089
H 3.298 0.099 -3.247
C -2.857 -2.945 0.518
C -0.197 2.754 -1.376
H 2.166 3.411 -0.790
H -2.764 -4.021 0.357
H 1.802 -0.045 -2.343
H 2.257 2.326 -2.965
H -1.250 -2.417 3.404
H -0.512 -3.843 2.679
H -1.392 0.934 2.579
C -0.580 -2.756 2.614
N 0.726 1.961 -0.771
O -1.398 0.063 -0.524
H -3.587 -2.783 1.307
C 2.820 0.348 -2.297
H -2.136 2.899 -1.818
O -2.003 1.779 0.828
H 0.415 -2.353 2.810
S 2.829 -0.041 0.450
F -4.071 -0.139 1.050
C 3.575 -0.344 -1.172
C 0.042 -2.786 -0.381
C 2.791 1.865 -2.134
C -1.914 0.651 1.667
H 0.493 0.986 -0.669
H 3.814 2.251 -2.153
SMILES: C[Si](C)(C)[C@H]1O[C@H](NC(=O)N[C@@H]2CCCSC2)O[C@H]1C(F)(F)F

46
C13H23F3N2O3SSi
N 2.248 -1.890 0.142
H -1.458 -1.424 -0.764
H 2.639 -2.817 -2.381
H -2.343 4.804 0.405
H 4.072 -3.078 1.642
S 5.297 -1.396 0.529
H 0.646 -0.148 0.808
H 4.571 -1.461 -3.129
H -3.571 0.204 -0.322
C 0.950 -1.880 -0.272
H -2.040 3.781 1.810
H -3.609 -0.399 1.923
C 3.546 -2.781 -1.779
O 0.437 -2.793 -0.894
C -5.034 2.815 0.875
H 5.029 -3.770 0.324
C 4.369 -2.947 0.603
H 3.695 -0.630 -1.857
H -5.437 3.805 0.655
H 2.681 -1.024 0.423
H 6.136 -0.472 -1.464
H 4.155 -3.646 -2.059
H 2.617 -3.880 -0.194
O -1.548 0.612 -0.337
C 3.149 -2.935 -0.309
C 5.605 -1.399 -1.255
F -2.901 1.772 3.125
C -1.142 -0.692 -0.024
H -1.110 3.545 0.328
H -4.269 2.146 -2.204
Si -3.369 2.608 0.060
H -3.828 3.844 -2.030
F -0.898 1.360 2.426
C 4.321 -1.499 -2.066
N 0.263 -0.724 0.076
H -4.975 2.711 1.957
C -2.071 0.795 2.729
C -2.669 0.021 1.566
H -5.751 2.082 0.499
C -2.096 3.790 0.724
C -3.525 2.825 -1.784
F -1.871 -0.002 3.778
O -1.777 -1.016 1.224
H -2.573 2.627 -2.277
H 6.275 -2.230 -1.487
C -2.836 0.787 0.256
SMILES: C[Si](C)(C)[C@H]1O[C@@H](NC(=O)N[C@H]2CCCSC2)O[C@H]1C(F)(F)F